Reaction enthalpies from bond strengths (computed, isolated molecules, 298.15 K, bond dissociation enthalpies in kcal/mol, ±0.5 kcal/mol)

Fc1ccncc1Br + hydrogen, [H][H] -> Fc1ccncc1 + hydrogen bromide, Br
Broken: C-Br in Fc1ccncc1Br 82.0, H-H in hydrogen, [H][H] 104.1
Formed: C-H in Fc1ccncc1 115.7, Br-H in hydrogen bromide, Br 87.2
ΔH = 186.1 - 202.9 = -16.8 kcal/mol